Tautomeric equilibria (computed, isolated molecules, 298.15 K, machine-learned potential, ±0.5 kcal/mol)

tautomer A: tautomer B, ΔH (A to B) (kcal/mol), ΔG (A to B) (kcal/mol)
CN1CCC(CO)CC1=O: CN1CCC(CO)C=C1O, 22.7, 23.6